# Isomers of C6H7BrO3, computed (isolated molecules, 298.15 K, ±0.2 kcal/mol)

isomer: enthalpy above the lowest of these (kcal/mol)
O=C(Br)/C=C/[C@@H](O)[C@@H]1CO1: 0.0
O=C(Br)/C=C/[C@@H](O)[C@H]1CO1: 0.7
O=C(Br)/C=C\[C@@H](O)[C@@H]1CO1: 1.6
O=C(Br)/C=C\[C@@H](O)[C@H]1CO1: 2.1